Geometry, calculated (isolated molecules, Å, at the energy minimum)

23
C7H14O2
C 0.3037 1.0101 -0.5184
C 1.7316 2.8342 0.4759
C -1.0509 -2.4246 0.6129
H -1.6527 -1.3134 -1.4713
C -0.0453 -1.3302 0.4353
C 0.7970 1.6660 0.7560
H 0.3317 -1.0161 1.4093
H 2.0756 3.2866 1.4045
H 1.1574 0.6022 -1.0775
H 2.6078 2.5027 -0.0820
H 1.2266 3.5946 -0.1139
H -0.3179 -3.7508 -0.8512
H -0.8019 1.5527 -1.9969
C -1.0764 -3.5473 -0.1063
H 0.7972 -1.6853 -0.1612
O -0.3367 2.0116 -1.2914
O -1.1409 -0.5046 -1.5622
H -1.8420 -4.2946 0.0433
H -0.0710 2.0095 1.3238
H -1.5073 0.2579 0.3252
H -1.8272 -2.2535 1.3518
C -0.6716 -0.1301 -0.2704
H 1.3131 0.9222 1.3646

Structure: C=CC[C@H](O)[C@@H](O)CC

27
C9H16O2
O 1.9238 0.0655 -1.2162
H -0.9194 -1.0702 -3.9540
H -1.9830 2.0792 2.5523
H -0.9197 -0.9869 0.2288
C -1.4457 1.1442 2.4844
C -0.1172 1.1107 2.3856
H -2.2584 0.5851 -2.8672
H 1.5056 0.0605 -2.0828
H -2.7053 0.1009 -1.2246
H 0.4328 1.0553 -0.1829
H -1.4754 1.3235 -1.4632
C -0.1686 -0.9844 -0.5634
C -0.8279 -0.6833 -1.8809
H 1.3369 -0.2286 3.1732
H 2.0575 -1.1960 1.0208
C -0.4647 -1.3123 -3.0031
H 0.2800 -2.0969 -2.9892
C 0.6877 -0.1483 2.2987
C 0.8923 0.0628 -0.2339
H 3.0754 0.8601 0.4387
C 1.6028 -0.1998 1.0823
H -2.0302 0.2328 2.5132
H 0.4429 2.0381 2.3611
O 2.6123 0.7771 1.2778
H 0.3112 -1.9643 -0.5909
H 0.0281 -1.0169 2.3040
C -1.8736 0.3920 -1.8684

Structure: C=CC[C@H](O)[C@@H](O)CC(=C)C

27
C9H16O2
C 2.7739 -2.3234 0.7063
H 3.6193 -2.8022 0.2376
H -1.9716 3.2376 0.8261
C -0.4729 -0.5488 -0.4755
H -0.3765 -0.5432 -1.5687
H 3.0141 -1.6966 1.5521
H -2.2404 0.6111 -0.6172
H 1.4546 -4.0683 0.3171
C -0.6186 1.9911 -0.3776
H 0.8215 -0.4804 1.2312
H -2.5438 4.8475 -0.9078
O -1.5557 0.6368 1.3272
H 1.4990 0.2398 -0.2259
C 0.9131 -0.6017 0.1495
C 1.6330 -1.8887 -0.1613
C 1.4767 -3.0817 0.7548
O -1.2644 -1.6667 -0.0772
H -0.2637 1.9857 -1.4108
H -0.6873 -2.4337 -0.0436
C -1.8633 4.0327 -1.1080
H -1.4503 3.9637 -2.1064
C -1.5423 3.1492 -0.1646
H 1.7309 -2.1178 -1.2157
H 0.8644 -2.9564 1.6365
H -1.9049 -0.2408 1.5099
C -1.2944 0.6670 -0.0661
H 0.2496 2.0886 0.2781

Structure: C=CC[C@H](O)[C@H](O)CC1CC1